Enthalpies of isomers of C10H14F3N, computed (gas phase, 298.15 K, ±0.2 kcal/mol)

isomer: enthalpy above the lowest of these (kcal/mol)
C=C[C@@H](N/C=C\C(F)(F)F)C1CCC1: 1.3
C=C[C@@H](N/C=C/C(F)(F)F)C1CCC1: 0.0